Vibrations, computed (gas phase, harmonic)

C=C(c1cc2cc([Si](C)(C)C)ccc2cc1C)N(C)C, C18H25NSi

Frequencies (harmonic, cm-1): 18, 33, 56, 67, 71, 90, 116, 138, 154, 160, 167, 170, 175, 181, 191, 192, 202, 230, 232, 274, 280, 290, 303, 328, 352, 360, 386, 437, 444, 482, 487, 519, 555, 595, 630, 649, 675, 676, 688, 702, 703, 730, 737, 751, 768, 768, 785, 818, 820, 824, 858, 862, 864, 869, 895, 900, 935, 956, 982, 1030, 1035, 1064, 1069, 1084, 1116, 1125, 1166, 1175, 1183, 1216, 1255, 1265, 1283, 1286, 1287, 1292, 1295, 1333, 1375, 1398, 1410, 1419, 1430, 1440, 1450, 1457, 1459, 1461, 1470, 1470, 1478, 1480, 1484, 1491, 1494, 1499, 1502, 1513, 1531, 1534, 1601, 1637, 1655, 1677, 2969, 2977, 3026, 3026, 3027, 3040, 3083, 3086, 3107, 3108, 3108, 3110, 3112, 3113, 3114, 3126, 3130, 3141, 3152, 3154, 3159, 3172, 3174, 3176, 3265
Zero-point energy: 239.6 kcal/mol
Entropy at 298.15 K (vibrations below 60 cm^-1 counted as 60): 652.6 J/(mol K)
Rotational constants (GHz): 0.702, 0.136, 0.125

C=C(c1ccc(B(O)OCCN)c(S)c1CO)C(F)F, C12H16BF2NO3S

Frequencies (harmonic, cm-1): 17, 28, 33, 50, 64, 65, 77, 102, 112, 125, 148, 183, 186, 215, 245, 253, 270, 287, 292, 298, 319, 348, 378, 383, 394, 447, 466, 492, 513, 518, 572, 579, 633, 673, 688, 697, 707, 712, 749, 790, 816, 826, 864, 878, 896, 910, 951, 963, 971, 999, 1009, 1025, 1037, 1065, 1087, 1119, 1130, 1146, 1148, 1159, 1205, 1222, 1225, 1252, 1258, 1295, 1307, 1348, 1358, 1375, 1376, 1388, 1392, 1398, 1408, 1449, 1458, 1468, 1492, 1514, 1516, 1525, 1586, 1633, 1668, 1698, 2682, 3036, 3047, 3050, 3095, 3102, 3107, 3109, 3146, 3196, 3213, 3245, 3496, 3580, 3730, 3830
Zero-point energy: 175.2 kcal/mol
Entropy at 298.15 K (vibrations below 60 cm^-1 counted as 60): 634.0 J/(mol K)
Rotational constants (GHz): 0.466, 0.167, 0.136

C=C(c1ccc(C(C)C)cc1)S(=O)(=O)c1nnn[nH]1, C12H14N4O2S

Frequencies (harmonic, cm-1): 19, 22, 38, 44, 69, 78, 114, 146, 162, 210, 221, 237, 249, 261, 284, 311, 324, 349, 378, 408, 412, 466, 494, 541, 561, 581, 622, 639, 662, 681, 725, 736, 742, 762, 768, 840, 855, 861, 914, 934, 974, 974, 988, 989, 992, 1038, 1063, 1069, 1074, 1091, 1106, 1131, 1140, 1178, 1183, 1207, 1237, 1246, 1269, 1307, 1314, 1332, 1351, 1381, 1394, 1404, 1422, 1437, 1446, 1447, 1493, 1498, 1510, 1512, 1514, 1548, 1609, 1655, 1679, 3032, 3034, 3038, 3107, 3112, 3116, 3119, 3157, 3176, 3179, 3193, 3208, 3260, 3641
Zero-point energy: 160.5 kcal/mol
Entropy at 298.15 K (vibrations below 60 cm^-1 counted as 60): 571.1 J/(mol K)
Rotational constants (GHz): 0.604, 0.222, 0.194

C=C(c1cccc(P(C)C)c1Cl)C(F)(F)F, C11H11ClF3P

Frequencies (harmonic, cm-1): 25, 40, 46, 71, 103, 120, 159, 174, 191, 229, 233, 241, 271, 281, 288, 313, 346, 370, 432, 455, 492, 519, 526, 549, 637, 656, 687, 707, 726, 745, 748, 760, 790, 807, 832, 882, 894, 919, 935, 969, 975, 994, 1062, 1107, 1143, 1172, 1177, 1216, 1220, 1246, 1290, 1314, 1329, 1382, 1426, 1451, 1468, 1470, 1480, 1486, 1495, 1605, 1623, 1708, 3027, 3032, 3115, 3117, 3126, 3145, 3164, 3190, 3204, 3214, 3262
Zero-point energy: 122.4 kcal/mol
Entropy at 298.15 K (vibrations below 60 cm^-1 counted as 60): 540.5 J/(mol K)
Rotational constants (GHz): 0.827, 0.265, 0.236

C=C(c1ccccc1Br)C(C)(C)C, C12H15Br

Frequencies (harmonic, cm-1): 37, 68, 86, 121, 156, 212, 245, 269, 287, 302, 323, 335, 342, 367, 383, 389, 430, 468, 556, 585, 660, 685, 703, 735, 753, 775, 812, 884, 909, 933, 947, 956, 962, 969, 1001, 1046, 1050, 1052, 1061, 1126, 1144, 1177, 1238, 1243, 1254, 1282, 1296, 1341, 1396, 1399, 1425, 1447, 1464, 1486, 1493, 1497, 1506, 1511, 1512, 1530, 1606, 1636, 1677, 3027, 3030, 3034, 3102, 3105, 3110, 3113, 3118, 3124, 3153, 3186, 3195, 3206, 3214, 3244
Zero-point energy: 148.0 kcal/mol
Entropy at 298.15 K (vibrations below 60 cm^-1 counted as 60): 476.6 J/(mol K)
Rotational constants (GHz): 0.734, 0.546, 0.372